## Geometry (computed, isolated molecules, Å, at the energy minimum)

24
C8H13NOS
C -0.321 0.635 1.068
C -0.217 0.652 -2.273
H -0.931 2.212 -0.322
H -0.553 -2.544 0.159
C 0.956 -0.219 1.035
H -1.164 0.036 0.724
H -1.924 -0.276 -2.496
H -0.569 1.584 -2.725
H 0.324 0.081 -3.034
H 1.513 1.580 -1.503
H 0.629 2.468 0.462
S 0.901 -1.776 1.941
H -0.570 -3.571 1.598
H 0.761 -1.195 -0.880
C -0.629 1.171 2.389
N -0.860 1.620 3.430
C -0.025 1.715 0.021
O -1.319 -0.102 -1.774
H 1.748 0.341 1.537
C 1.266 -0.325 -0.462
H -1.480 -2.056 1.599
C 0.705 0.962 -1.111
C -0.574 -2.542 1.246
H 2.333 -0.451 -0.629

Structure: CS[C@H]1C[C@@H](CO)C[C@@H]1C#N